## Isomers, computed (isolated molecules, 298.15 K)

### C10H9NO (±0.9 kJ/mol)

isomer,relative enthalpy (kJ/mol)
Nc1ccc(/C=C\C=C=O)cc1,10.5
Nc1ccc(/C=C/C=C=O)cc1,0.0

### C12H11N7O2 (±1.3 kJ/mol)

isomer,relative enthalpy (kJ/mol)
N#Cc1ncc2c(/C=C\N3CC[C@@H]([N+](=O)[O-])C3)n[nH]c2n1,10.9
N#Cc1ncc2c(/C=C/N3CC[C@@H]([N+](=O)[O-])C3)n[nH]c2n1,0.0

### C11H14O3 (±1 kJ/mol)

isomer,relative enthalpy (kJ/mol)
CC(C)/C(O)=C\C(=O)Cc1ccco1,44.2
CC(C)/C(O)=C/C(=O)Cc1ccco1,0.0

### C9H14BrN3O3 (±1.1 kJ/mol)

isomer,relative enthalpy (kJ/mol)
NC(=O)[C@@H]1C[C@H](Br)C[C@@]2([N+](=O)[O-])CC[C@@H]2N1,25.4
NC(=O)[C@@H]1C[C@@H](Br)C[C@@]2([N+](=O)[O-])CC[C@@H]2N1,20.6
NC(=O)[C@@H]1C[C@@H](Br)C[C@]2([N+](=O)[O-])CC[C@H]2N1,18.4
NC(=O)[C@@H]1C[C@@H](Br)C[C@@]2([N+](=O)[O-])CC[C@H]2N1,0.0

### C14H17ClO (±3 kJ/mol)

isomer,relative enthalpy (kJ/mol)
C=C(CO/C=C\c1ccc(Cl)cc1)C(C)C,4.7
C=C[C@@H](O/C=C\c1ccc(Cl)cc1)C(C)C,0.0

### C3H6FN (±0.6 kJ/mol)

isomer,relative enthalpy (kJ/mol)
N/C=C\CF,0.7
N/C=C/CF,0.0

### C10H21N3O (±3 kJ/mol)

isomer,relative enthalpy (kJ/mol)
NC[C@@]1(NN)CO[C@@H]2CCCC[C@H]2C1,109.7
CN(C)CCN1CCCC[C@@H]1C(N)=O,44.2
NC[C@@H]1C[C@H](O)[C@]2(CN)CCN[C@@H]2C1,40.9
CN1CN[C@@H](C(N)=O)C[C@H]1C(C)(C)C,0.0

### C9H14N2OS (±1 kJ/mol)

isomer,relative enthalpy (kJ/mol)
O[C@@H]([C@@H]1CCCCS1)n1cccn1,0.5
O[C@@H]([C@H]1CCCCS1)n1cccn1,0.0